Computed vibrations (gas phase, harmonic)

N[C@H](C(=O)NCc1ccc(Cl)cc1)[N+](=O)[O-], C9H10ClN3O3

Harmonic vibrations (cm^-1): 10, 22, 32, 61, 80, 92, 173, 183, 244, 260, 297, 316, 318, 351, 371, 409, 415, 444, 490, 562, 566, 592, 642, 651, 670, 710, 741, 786, 818, 833, 846, 859, 868, 896, 965, 992, 1023, 1037, 1065, 1120, 1126, 1152, 1199, 1234, 1256, 1271, 1300, 1312, 1316, 1343, 1384, 1388, 1427, 1442, 1487, 1532, 1573, 1620, 1623, 1642, 1648, 1768, 3077, 3115, 3135, 3176, 3186, 3213, 3214, 3538, 3599, 3645
Zero-point energy: 122.6 kcal/mol
Entropy at 298.15 K (vibrations below 60 cm^-1 counted as 60): 519.3 J/(mol K)
Rotational constants (GHz): 0.895, 0.234, 0.210

N[C@H](C(=O)NCc1ccc([N+](=O)[O-])cc1)C(F)F, C10H11F2N3O3

Harmonic vibrations (cm^-1): 13, 22, 30, 53, 64, 83, 104, 142, 196, 219, 237, 274, 286, 288, 317, 341, 386, 417, 428, 493, 523, 531, 541, 596, 640, 649, 667, 712, 737, 767, 794, 818, 856, 870, 875, 884, 891, 963, 984, 1006, 1033, 1039, 1076, 1118, 1125, 1133, 1140, 1166, 1200, 1231, 1234, 1254, 1284, 1307, 1338, 1349, 1386, 1392, 1394, 1404, 1421, 1451, 1481, 1535, 1569, 1586, 1651, 1656, 1672, 1739, 3067, 3079, 3121, 3158, 3184, 3192, 3235, 3235, 3506, 3593, 3597
Zero-point energy: 137.3 kcal/mol
Entropy at 298.15 K (vibrations below 60 cm^-1 counted as 60): 550.7 J/(mol K)
Rotational constants (GHz): 0.833, 0.175, 0.158

N[C@H](C(=O)NCc1ccccc1)C(F)F, C10H12F2N2O

Harmonic vibrations (cm^-1): 16, 28, 35, 66, 87, 152, 166, 230, 256, 273, 289, 308, 340, 407, 410, 485, 508, 536, 572, 623, 629, 665, 713, 735, 768, 792, 831, 864, 875, 891, 935, 961, 993, 1009, 1017, 1028, 1050, 1072, 1106, 1114, 1139, 1165, 1173, 1200, 1231, 1237, 1254, 1282, 1307, 1339, 1366, 1392, 1394, 1404, 1422, 1484, 1490, 1533, 1571, 1634, 1655, 1671, 1736, 3066, 3077, 3122, 3159, 3169, 3178, 3187, 3197, 3207, 3505, 3594, 3596
Zero-point energy: 135.8 kcal/mol
Entropy at 298.15 K (vibrations below 60 cm^-1 counted as 60): 496.6 J/(mol K)
Rotational constants (GHz): 1.219, 0.291, 0.271

N[C@H](C(=O)NCc1ccccc1)C1CC1, C12H16N2O

Harmonic vibrations (cm^-1): 15, 24, 35, 66, 83, 154, 162, 235, 253, 265, 290, 320, 360, 402, 410, 482, 503, 529, 586, 618, 628, 655, 714, 743, 769, 780, 799, 831, 840, 863, 866, 896, 938, 956, 991, 993, 1010, 1017, 1030, 1047, 1050, 1057, 1075, 1102, 1107, 1144, 1153, 1173, 1198, 1200, 1217, 1236, 1242, 1250, 1283, 1310, 1340, 1367, 1390, 1400, 1416, 1474, 1480, 1490, 1523, 1532, 1558, 1634, 1654, 1660, 1730, 3044, 3064, 3121, 3140, 3144, 3167, 3179, 3187, 3196, 3197, 3206, 3225, 3238, 3509, 3601, 3605
Zero-point energy: 166.4 kcal/mol
Entropy at 298.15 K (vibrations below 60 cm^-1 counted as 60): 499.0 J/(mol K)
Rotational constants (GHz): 1.116, 0.315, 0.290

N[C@H](C(=O)NCc1ccccc1)[N+](=O)[O-], C9H11N3O3

Harmonic vibrations (cm^-1): 14, 28, 38, 68, 85, 134, 188, 232, 269, 307, 312, 336, 369, 410, 415, 482, 515, 566, 589, 620, 628, 647, 709, 714, 769, 788, 826, 837, 863, 869, 894, 938, 992, 1010, 1015, 1019, 1050, 1059, 1108, 1153, 1174, 1201, 1235, 1255, 1274, 1302, 1313, 1338, 1367, 1384, 1388, 1425, 1487, 1491, 1533, 1572, 1621, 1634, 1642, 1654, 1768, 3077, 3111, 3137, 3167, 3182, 3190, 3199, 3209, 3536, 3596, 3643
Zero-point energy: 128.6 kcal/mol
Entropy at 298.15 K (vibrations below 60 cm^-1 counted as 60): 491.4 J/(mol K)
Rotational constants (GHz): 1.070, 0.371, 0.340

N[C@H](C(=O)NCc1ccccc1)c1ccco1, C13H14N2O2

Harmonic vibrations (cm^-1): 17, 28, 31, 44, 62, 132, 160, 181, 214, 238, 277, 299, 336, 386, 410, 411, 488, 520, 566, 608, 613, 628, 656, 664, 713, 732, 748, 770, 812, 831, 841, 864, 866, 887, 900, 923, 938, 973, 993, 1010, 1017, 1022, 1031, 1050, 1083, 1105, 1106, 1131, 1169, 1173, 1197, 1200, 1218, 1236, 1247, 1258, 1284, 1327, 1340, 1367, 1390, 1403, 1418, 1482, 1490, 1533, 1547, 1560, 1634, 1635, 1654, 1667, 1737, 3039, 3067, 3124, 3167, 3180, 3188, 3197, 3207, 3262, 3285, 3292, 3498, 3586, 3589
Zero-point energy: 158.9 kcal/mol
Entropy at 298.15 K (vibrations below 60 cm^-1 counted as 60): 518.5 J/(mol K)
Rotational constants (GHz): 1.445, 0.192, 0.187